Conformers (calculated, isolated molecules, atoms numbered as in the SMILES, hydrogens last, machine-learned potential, ±0.4 kJ/mol)

O/N=C\N1C[C@H](S)CC[C@@H](/C=N/O)C1:

| conformer | shape | relative energy (kJ/mol) |
| --- | --- | --- |
| 1 | H15-O1-N2-C3 179°; N2-C3-N4-C5 21°; C5-C6-S7-H20 64°; C9-C10-C11-N12 -125°; C11-N12-O13-H27 -179° | 0.0 |
| 2 | H15-O1-N2-C3 -177°; N2-C3-N4-C5 159°; C5-C6-S7-H20 -72°; C9-C10-C11-N12 8°; C11-N12-O13-H27 180° | 1.7 |
| 3 | H15-O1-N2-C3 180°; N2-C3-N4-C5 22°; C5-C6-S7-H20 -71°; C9-C10-C11-N12 -125°; C11-N12-O13-H27 -180° | 1.9 |
| 4 | H15-O1-N2-C3 -177°; N2-C3-N4-C5 158°; C5-C6-S7-H20 -72°; C9-C10-C11-N12 -118°; C11-N12-O13-H27 180° | 3.4 |
| 5 | H15-O1-N2-C3 -177°; N2-C3-N4-C5 163°; C5-C6-S7-H20 67°; C9-C10-C11-N12 8°; C11-N12-O13-H27 179° | 4.5 |

O/N=C\[C@H]1CC[C@H](S)CN(/C=N/O)C1:

| conformer | shape | relative energy (kJ/mol) |
| --- | --- | --- |
| 1 | H15-O1-N2-C3 -178°; N2-C3-C4-C5 161°; C6-C7-S8-H23 -62°; C9-N10-C11-N12 1°; C11-N12-O13-H27 -178° | 0.0 |
| 2 | H15-O1-N2-C3 -177°; N2-C3-C4-C5 153°; C6-C7-S8-H23 171°; C9-N10-C11-N12 -3°; C11-N12-O13-H27 -180° | 0.6 |
| 3 | H15-O1-N2-C3 178°; N2-C3-C4-C5 82°; C6-C7-S8-H23 59°; C9-N10-C11-N12 160°; C11-N12-O13-H27 176° | 2.3 |
| 4 | H15-O1-N2-C3 178°; N2-C3-C4-C5 79°; C6-C7-S8-H23 -175°; C9-N10-C11-N12 2°; C11-N12-O13-H27 -178° | 4.7 |

O/N=C/[C@H]1CC[C@H](S)O1:

| conformer | shape | relative energy (kJ/mol) |
| --- | --- | --- |
| 1 | H10-O1-N2-C3 -179°; N2-C3-C4-C5 116°; C6-C7-S8-H18 180° | 0.0 |
| 2 | H10-O1-N2-C3 -179°; N2-C3-C4-C5 118°; C6-C7-S8-H18 -173° | 0.6 |
| 3 | H10-O1-N2-C3 180°; N2-C3-C4-C5 17°; C6-C7-S8-H18 -175° | 2.0 |
| 4 | H10-O1-N2-C3 -179°; N2-C3-C4-C5 15°; C6-C7-S8-H18 65° | 8.5 |
| 5 | H10-O1-N2-C3 177°; N2-C3-C4-C5 -98°; C6-C7-S8-H18 -173° | 9.4 |

O/N=C\[C@H]1CC[C@@H](S)O1:

| conformer | shape | relative energy (kJ/mol) |
| --- | --- | --- |
| 1 | H10-O1-N2-C3 179°; N2-C3-C4-C5 73°; C6-C7-S8-H18 176° | 0.0 |
| 2 | H10-O1-N2-C3 177°; N2-C3-C4-C5 77°; C6-C7-S8-H18 -176° | 2.9 |
| 3 | H10-O1-N2-C3 178°; N2-C3-C4-C5 72°; C6-C7-S8-H18 38° | 4.4 |
| 4 | H10-O1-N2-C3 177°; N2-C3-C4-C5 78°; C6-C7-S8-H18 -64° | 7.0 |
| 5 | H10-O1-N2-C3 176°; N2-C3-C4-C5 79°; C6-C7-S8-H18 -56° | 12.9 |

O/N=C/[C@H]1CC[C@@H]1Cc1cc[nH]c1B(O)O:

| conformer | shape | relative energy (kJ/mol) |
| --- | --- | --- |
| 1 | H17-O1-N2-C3 180°; N2-C3-C4-C5 1°; C6-C7-C8-C9 -166°; C7-C8-C9-C10 100°; N12-C13-B14-O15 -1° | 0.0 |
| 2 | H17-O1-N2-C3 -179°; N2-C3-C4-C5 6°; C6-C7-C8-C9 70°; C7-C8-C9-C10 -94°; N12-C13-B14-O15 178° | 14.8 |
| 3 | H17-O1-N2-C3 -180°; N2-C3-C4-C5 4°; C6-C7-C8-C9 68°; C7-C8-C9-C10 76°; N12-C13-B14-O15 -180° | 15.4 |
| 4 | H17-O1-N2-C3 -179°; N2-C3-C4-C5 7°; C6-C7-C8-C9 73°; C7-C8-C9-C10 73°; N12-C13-B14-O15 1° | 18.8 |

O/N=C\[C@H]1CC[C@H]1Cc1cc[nH]c1B(O)O:

| conformer | shape | relative energy (kJ/mol) |
| --- | --- | --- |
| 1 | H17-O1-N2-C3 -176°; N2-C3-C4-C5 -168°; C6-C7-C8-C9 -80°; C7-C8-C9-C10 101°; N12-C13-B14-O15 2°; hydrogen bond O16-H···O1 2.06 Å | 0.0 |
| 2 | H17-O1-N2-C3 179°; N2-C3-C4-C5 73°; C6-C7-C8-C9 179°; C7-C8-C9-C10 7°; N12-C13-B14-O15 -2° | 20.8 |
| 3 | H17-O1-N2-C3 179°; N2-C3-C4-C5 73°; C6-C7-C8-C9 -68°; C7-C8-C9-C10 100°; N12-C13-B14-O15 180° | 30.5 |
| 4 | H17-O1-N2-C3 -179°; N2-C3-C4-C5 179°; C6-C7-C8-C9 52°; C7-C8-C9-C10 -69°; N12-C13-B14-O15 -162° | 32.4 |